Distorted molecules, computed positions (bohr) and forces (hartree/bohr, ±0.00018). Atoms in the order of the SMILES, hydrogens last

N#C[C@@H](O)CF

Energy above the relaxed shape: 0.0218 hartree

N1: at (0.679, -2.745, 3.909); force (0.0247, -0.1028, 0.2579)
C2: at (0.501, -2.005, 2.048); force (-0.0250, 0.1034, -0.2587)
C3: at (0.256, -0.942, -0.526); force (0.0008, -0.0007, 0.0013)
O4: at (-2.059, -1.598, -1.639); force (-0.0003, 0.0000, 0.0001)
C5: at (0.632, 1.896, -0.473); force (0.0000, 0.0001, -0.0007)
F6: at (-1.347, 2.960, 0.862); force (0.0000, -0.0001, 0.0001)
H7: at (1.733, -1.775, -1.694); force (-0.0002, 0.0002, -0.0001)
H8: at (-3.378, -0.759, -0.710); force (0.0000, 0.0000, -0.0002)
H9: at (0.573, 2.627, -2.394); force (0.0000, 0.0000, 0.0004)
H10: at (2.395, 2.408, 0.454); force (0.0000, 0.0000, -0.0001)

CC(=O)[C@@H]1N[C@@H]1[S@](C)=O

Energy above the relaxed shape: 0.0133 hartree

C1: at (3.402, -3.588, -0.444); force (-0.0264, -0.0057, -0.0078)
C2: at (3.385, -0.779, -0.450); force (0.0413, 0.0393, -0.0284)
O3: at (4.727, 0.499, -1.956); force (-0.0419, -0.0334, 0.0429)
C4: at (1.996, 0.586, 1.702); force (0.0075, 0.0106, -0.0124)
N5: at (-0.439, -0.296, 2.713); force (0.0081, 0.0176, -0.0013)
C6: at (-0.317, 2.064, 1.180); force (-0.0049, -0.0308, -0.0244)
S7: at (-1.700, 1.647, -2.066); force (0.0110, 0.0525, 0.0302)
C8: at (-4.841, 2.391, -1.033); force (0.0032, 0.0270, -0.0090)
O9: at (-1.528, -1.047, -2.420); force (-0.0017, -0.0502, -0.0101)
H10: at (1.448, -4.289, -0.843); force (0.0158, 0.0049, 0.0029)
H11: at (4.673, -4.319, -1.838); force (0.0054, -0.0006, -0.0091)
H12: at (3.950, -4.308, 1.369); force (0.0018, -0.0017, 0.0129)
H13: at (3.341, 1.441, 3.030); force (-0.0069, -0.0074, -0.0019)
H14: at (-1.007, -1.671, 1.497); force (-0.0059, -0.0038, -0.0023)
H15: at (-0.779, 3.836, 1.991); force (-0.0008, 0.0114, 0.0118)
H16: at (-4.932, 4.365, -0.335); force (0.0039, -0.0088, -0.0089)
H17: at (-6.064, 2.168, -2.653); force (-0.0039, -0.0004, -0.0024)
H18: at (-5.396, 1.225, 0.478); force (-0.0057, -0.0205, 0.0172)

CC#CCOB(O)O

Energy above the relaxed shape: 0.0553 hartree

C1: at (2.708, -3.435, -3.591); force (-0.0387, -0.0154, 0.0048)
C2: at (2.138, -1.232, -2.120); force (-0.0386, 0.0999, 0.0701)
C3: at (1.498, 0.663, -0.775); force (0.0389, -0.0929, -0.0802)
C4: at (0.926, 2.867, 0.643); force (-0.0601, 0.0005, 0.0307)
O5: at (-2.015, 2.802, 1.319); force (0.0969, 0.0848, -0.0583)
B6: at (-3.053, 1.087, 2.641); force (-0.0025, -0.1211, 0.0245)
O7: at (-5.485, 1.372, 3.297); force (0.0078, -0.0668, 0.0349)
O8: at (-1.993, -1.421, 3.055); force (0.0363, 0.0280, -0.0244)
H9: at (1.295, -5.005, -3.120); force (0.0257, 0.0198, -0.0094)
H10: at (4.590, -3.887, -3.247); force (0.0314, -0.0212, 0.0117)
H11: at (2.693, -2.975, -5.553); force (-0.0097, 0.0010, -0.0163)
H12: at (1.190, 4.695, -0.264); force (-0.0019, -0.0063, -0.0022)
H13: at (1.885, 2.792, 2.449); force (0.0006, 0.0048, 0.0033)
H14: at (-6.027, 2.897, 2.799); force (-0.0289, 0.0701, -0.0201)
H15: at (-0.296, -1.717, 2.084); force (-0.0573, 0.0147, 0.0308)

C=C/C=C(\CO)C(=O)SC

Energy above the relaxed shape: 0.0636 hartree

C1: at (-2.594, 5.641, 2.968); force (0.0136, 0.1475, -0.0271)
C2: at (-2.370, 3.297, 2.753); force (-0.0078, -0.1503, 0.0326)
C3: at (-0.691, 1.934, 1.036); force (-0.0290, 0.0533, 0.0023)
C4: at (-0.442, -0.494, 0.759); force (0.0408, -0.0730, -0.0136)
C5: at (-1.458, -2.694, 2.341); force (-0.0834, 0.1120, 0.0416)
O6: at (-3.238, -4.007, 1.076); force (-0.0084, -0.0394, -0.0367)
C7: at (1.306, -1.489, -1.379); force (-0.0602, -0.0946, 0.0164)
O8: at (1.144, -3.875, -2.000); force (0.0103, 0.0807, 0.0238)
S9: at (3.053, 0.623, -2.867); force (0.0443, 0.0062, -0.0409)
C10: at (4.570, -1.593, -5.224); force (-0.0074, 0.0136, 0.0327)
H11: at (-1.512, 6.978, 1.573); force (-0.0191, -0.0259, 0.0284)
H12: at (-3.767, 6.655, 4.309); force (-0.0003, -0.0072, -0.0015)
H13: at (-3.458, 1.975, 4.104); force (0.0163, 0.0249, -0.0215)
H14: at (0.090, 3.175, -0.357); force (0.0107, 0.0051, -0.0069)
H15: at (-2.745, -1.835, 4.038); force (0.0379, -0.0115, -0.0330)
H16: at (-0.135, -3.697, 3.248); force (0.0575, -0.0419, 0.0245)
H17: at (-2.240, -4.840, -0.216); force (-0.0109, -0.0034, -0.0044)
H18: at (5.448, -3.122, -4.178); force (-0.0012, 0.0013, 0.0003)
H19: at (5.928, -0.527, -6.256); force (0.0088, 0.0096, -0.0064)
H20: at (3.104, -2.286, -6.396); force (-0.0124, -0.0069, -0.0108)

C=C[C@@H]1C=CCOO1

Energy above the relaxed shape: 0.0247 hartree

C1: at (-3.984, -3.364, 1.643); force (-0.0784, -0.0221, -0.0016)
C2: at (-1.720, -2.465, 1.580); force (0.0094, 0.0289, -0.0178)
C3: at (-1.163, -0.057, 0.320); force (0.0218, 0.0306, -0.0167)
C4: at (0.636, -0.384, -1.899); force (0.0165, 0.0270, 0.0293)
C5: at (2.737, 1.053, -2.028); force (-0.0057, -0.0203, -0.0522)
C6: at (3.115, 3.232, -0.420); force (-0.0017, 0.0312, 0.0405)
O7: at (0.764, 3.954, 0.861); force (0.0202, -0.0409, 0.0077)
O8: at (0.044, 1.433, 2.243); force (-0.0005, 0.0283, -0.0206)
H9: at (-5.730, -2.312, 0.855); force (0.0345, -0.0189, 0.0145)
H10: at (-4.304, -5.247, 2.472); force (-0.0028, 0.0124, -0.0051)
H11: at (-0.167, -3.458, 2.270); force (0.0238, -0.0155, 0.0123)
H12: at (-2.772, 0.994, -0.491); force (-0.0046, -0.0086, 0.0135)
H13: at (0.049, -1.673, -3.278); force (0.0004, -0.0207, -0.0184)
H14: at (4.115, 0.839, -3.632); force (-0.0164, -0.0008, 0.0178)
H15: at (3.700, 5.052, -1.283); force (-0.0070, -0.0140, -0.0077)
H16: at (4.662, 2.824, 0.923); force (-0.0094, 0.0033, 0.0047)

CC[C@@](N)(C#N)CC(F)(F)F

Energy above the relaxed shape: 0.0536 hartree

C1: at (-2.503, -2.564, -3.287); force (0.0005, -0.0002, -0.0001)
C2: at (0.011, -1.600, -2.281); force (0.0008, 0.0002, -0.0004)
C3: at (-0.216, 0.056, 0.097); force (-0.0034, 0.0011, -0.0005)
N4: at (-1.800, 2.233, -0.478); force (0.0007, -0.0014, -0.0003)
C5: at (-1.306, -1.537, 2.138); force (0.0005, 0.0001, -0.0002)
N6: at (-2.275, -2.802, 3.635); force (0.0001, -0.0002, 0.0003)
C7: at (2.454, 0.948, 0.784); force (-0.0138, 0.0150, -0.0029)
C8: at (2.786, 2.348, 3.247); force (-0.0099, 0.0270, 0.0195)
F9: at (0.792, 4.961, 3.511); force (0.0572, -0.0758, -0.0070)
F10: at (5.156, 3.208, 3.427); force (-0.0296, 0.0066, 0.0007)
F11: at (2.361, 0.888, 5.254); force (-0.0066, 0.0262, -0.0148)
H12: at (-3.532, -3.613, -1.846); force (-0.0001, 0.0000, 0.0001)
H13: at (-2.180, -3.828, -4.877); force (0.0000, 0.0001, 0.0002)
H14: at (-3.690, -1.027, -3.966); force (0.0001, 0.0001, 0.0001)
H15: at (1.240, -3.193, -1.832); force (0.0001, -0.0006, -0.0002)
H16: at (0.957, -0.452, -3.709); force (-0.0002, -0.0001, 0.0001)
H17: at (-3.561, 1.657, -0.944); force (0.0001, -0.0008, -0.0004)
H18: at (-1.963, 3.382, 1.040); force (0.0024, 0.0019, 0.0014)
H19: at (3.727, -0.667, 0.869); force (0.0012, 0.0008, 0.0041)
H20: at (3.080, 2.205, -0.719); force (-0.0002, 0.0001, 0.0002)